## Isomers of C12H9F3S (calculated, isolated molecules, 298.15 K, ±3 kJ/mol)

isomer	enthalpy above the lowest of these (kJ/mol)
CSc1ccc2cccc(C(F)(F)F)c2c1	0.0
Cc1ccc(-c2ccc(C(F)(F)F)cc2)s1	17.1